**Computed enthalpies of homolysis (isolated molecules, 298.15 K, machine-learned potential, ±2 kJ/mol)**

C#CC(CC=O)CC(N)=O:

{"bond": "C-C", "radicals_formed": "[C]#C + NC(=O)C[CH]CC=O", "enthalpy_of_homolysis_kj_per_mol": 510.4}
{"bond": "C-C", "radicals_formed": "C#C[CH]CC(N)=O + [CH2]C=O", "enthalpy_of_homolysis_kj_per_mol": 299.1}
{"bond": "C-C", "radicals_formed": "C#CC([CH2])CC(N)=O + [CH]=O (formyl radical)", "enthalpy_of_homolysis_kj_per_mol": 355.0}
{"bond": "C-C", "radicals_formed": "C#C[CH]CC=O + [CH2]C(N)=O", "enthalpy_of_homolysis_kj_per_mol": 316.1}
{"bond": "C-C", "radicals_formed": "C#CC([CH2])CC=O + N[C]=O", "enthalpy_of_homolysis_kj_per_mol": 372.2}
{"bond": "C-N", "radicals_formed": "C#CC(C[C]=O)CC=O + [NH2] (amino radical)", "enthalpy_of_homolysis_kj_per_mol": 417.7}
{"bond": "C-H", "radicals_formed": "[C]#CC(CC=O)CC(N)=O + [H] (hydrogen atom)", "enthalpy_of_homolysis_kj_per_mol": 558.5}
{"bond": "C-H", "radicals_formed": "C#C[C](CC=O)CC(N)=O + [H] (hydrogen atom)", "enthalpy_of_homolysis_kj_per_mol": 366.0}
{"bond": "C-H", "radicals_formed": "C#CC([CH]C=O)CC(N)=O + [H] (hydrogen atom)", "enthalpy_of_homolysis_kj_per_mol": 386.1}
{"bond": "C-H", "radicals_formed": "C#CC(C[C]=O)CC(N)=O + [H] (hydrogen atom)", "enthalpy_of_homolysis_kj_per_mol": 375.4}
{"bond": "C-H", "radicals_formed": "C#CC([CH]C(N)=O)CC=O + [H] (hydrogen atom)", "enthalpy_of_homolysis_kj_per_mol": 400.2}
{"bond": "N-H", "radicals_formed": "C#CC(CC=O)CC([NH])=O + [H] (hydrogen atom)", "enthalpy_of_homolysis_kj_per_mol": 477.2}

C#CCC(C)CC=O:

{"bond": "C-C", "radicals_formed": "[C]#C + [CH2]C(C)CC=O", "enthalpy_of_homolysis_kj_per_mol": 528.6}
{"bond": "C-C", "radicals_formed": "C#C[CH2] + C[CH]CC=O", "enthalpy_of_homolysis_kj_per_mol": 327.3}
{"bond": "C-C", "radicals_formed": "C#CC[CH]CC=O + [CH3] (methyl radical)", "enthalpy_of_homolysis_kj_per_mol": 377.3}
{"bond": "C-C", "radicals_formed": "C#CC[CH]C + [CH2]C=O", "enthalpy_of_homolysis_kj_per_mol": 347.7}
{"bond": "C-C", "radicals_formed": "C#CCC([CH2])C + [CH]=O (formyl radical)", "enthalpy_of_homolysis_kj_per_mol": 353.5}
{"bond": "C-H", "radicals_formed": "[C]#CCC(C)CC=O + [H] (hydrogen atom)", "enthalpy_of_homolysis_kj_per_mol": 556.3}
{"bond": "C-H", "radicals_formed": "C#C[CH]C(C)CC=O + [H] (hydrogen atom)", "enthalpy_of_homolysis_kj_per_mol": 376.6}
{"bond": "C-H", "radicals_formed": "C#CC[C](C)CC=O + [H] (hydrogen atom)", "enthalpy_of_homolysis_kj_per_mol": 409.1}
{"bond": "C-H", "radicals_formed": "C#CCC([CH2])CC=O + [H] (hydrogen atom)", "enthalpy_of_homolysis_kj_per_mol": 427.8}
{"bond": "C-H", "radicals_formed": "C#CCC(C)[CH]C=O + [H] (hydrogen atom)", "enthalpy_of_homolysis_kj_per_mol": 385.5}
{"bond": "C-H", "radicals_formed": "C#CCC(C)C[C]=O + [H] (hydrogen atom)", "enthalpy_of_homolysis_kj_per_mol": 374.1}

C#CCC(CC=O)C(C)=O:

{"bond": "C-C", "radicals_formed": "[C]#C + [CH2]C(CC=O)C(C)=O", "enthalpy_of_homolysis_kj_per_mol": 522.4}
{"bond": "C-C", "radicals_formed": "C#C[CH2] + CC(=O)[CH]CC=O", "enthalpy_of_homolysis_kj_per_mol": 298.8}
{"bond": "C-C", "radicals_formed": "C#CC[CH]C(C)=O + [CH2]C=O", "enthalpy_of_homolysis_kj_per_mol": 320.5}
{"bond": "C-C", "radicals_formed": "C#CCC([CH2])C(C)=O + [CH]=O (formyl radical)", "enthalpy_of_homolysis_kj_per_mol": 357.1}
{"bond": "C-C", "radicals_formed": "C#CC[CH]CC=O + C[C]=O (acetyl radical)", "enthalpy_of_homolysis_kj_per_mol": 352.2}
{"bond": "C-C", "radicals_formed": "C#CCC([C]=O)CC=O + [CH3] (methyl radical)", "enthalpy_of_homolysis_kj_per_mol": 362.6}
{"bond": "C-H", "radicals_formed": "[C]#CCC(CC=O)C(C)=O + [H] (hydrogen atom)", "enthalpy_of_homolysis_kj_per_mol": 558.3}
{"bond": "C-H", "radicals_formed": "C#C[CH]C(CC=O)C(C)=O + [H] (hydrogen atom)", "enthalpy_of_homolysis_kj_per_mol": 371.4}
{"bond": "C-H", "radicals_formed": "C#CC[C](CC=O)C(C)=O + [H] (hydrogen atom)", "enthalpy_of_homolysis_kj_per_mol": 383.4}
{"bond": "C-H", "radicals_formed": "C#CCC([CH]C=O)C(C)=O + [H] (hydrogen atom)", "enthalpy_of_homolysis_kj_per_mol": 385.5}
{"bond": "C-H", "radicals_formed": "C#CCC(C[C]=O)C(C)=O + [H] (hydrogen atom)", "enthalpy_of_homolysis_kj_per_mol": 378.6}
{"bond": "C-H", "radicals_formed": "C#CCC(CC=O)C([CH2])=O + [H] (hydrogen atom)", "enthalpy_of_homolysis_kj_per_mol": 404.0}

C#CCC(CC=O)C(F)F:

{"bond": "C-C", "radicals_formed": "[C]#C + [CH2]C(CC=O)C(F)F", "enthalpy_of_homolysis_kj_per_mol": 526.5}
{"bond": "C-C", "radicals_formed": "C#C[CH2] + O=CC[CH]C(F)F", "enthalpy_of_homolysis_kj_per_mol": 332.9}
{"bond": "C-C", "radicals_formed": "C#CC[CH]C(F)F + [CH2]C=O", "enthalpy_of_homolysis_kj_per_mol": 356.0}
{"bond": "C-C", "radicals_formed": "C#CCC([CH2])C(F)F + [CH]=O (formyl radical)", "enthalpy_of_homolysis_kj_per_mol": 353.5}
{"bond": "C-C", "radicals_formed": "C#CC[CH]CC=O + F[CH]F", "enthalpy_of_homolysis_kj_per_mol": 399.4}
{"bond": "C-F", "radicals_formed": "C#CCC([CH]F)CC=O + [F] (fluorine atom)", "enthalpy_of_homolysis_kj_per_mol": 509.0}
{"bond": "C-H", "radicals_formed": "[C]#CCC(CC=O)C(F)F + [H] (hydrogen atom)", "enthalpy_of_homolysis_kj_per_mol": 557.7}
{"bond": "C-H", "radicals_formed": "C#C[CH]C(CC=O)C(F)F + [H] (hydrogen atom)", "enthalpy_of_homolysis_kj_per_mol": 377.8}
{"bond": "C-H", "radicals_formed": "C#CC[C](CC=O)C(F)F + [H] (hydrogen atom)", "enthalpy_of_homolysis_kj_per_mol": 418.9}
{"bond": "C-H", "radicals_formed": "C#CCC([CH]C=O)C(F)F + [H] (hydrogen atom)", "enthalpy_of_homolysis_kj_per_mol": 387.3}
{"bond": "C-H", "radicals_formed": "C#CCC(C[C]=O)C(F)F + [H] (hydrogen atom)", "enthalpy_of_homolysis_kj_per_mol": 377.0}
{"bond": "C-H", "radicals_formed": "C#CCC(CC=O)[C](F)F + [H] (hydrogen atom)", "enthalpy_of_homolysis_kj_per_mol": 427.2}